Effects of one substituent, calculated (isolated molecules, 298.15 K, ±0.4 kcal/mol)

Bond dissociation enthalpy:

| substituent | molecule | product | bond dissociation enthalpy (kcal/mol) |
| --- | --- | --- | --- |
| tert-butyl | CN(C)C1CN(C(C)(C)C)CCO1 | CN(C)[C]1CN(C(C)(C)C)CCO1 + [H] | 94.4 |
| H | CN(C)C1CNCCO1 | CN(C)[C]1CNCCO1 + [H] | 93.6 |
| methyl | CN1CCOC(N(C)C)C1 | CN1CCO[C](N(C)C)C1 + [H] | 94.2 |
| hydroxymethyl | CN(C)C1CN(CO)CCO1 | CN(C)[C]1CN(CO)CCO1 + [H] | 94.0 |
| ethynyl | C#CN1CCOC(N(C)C)C1 | C#CN1CCO[C](N(C)C)C1 + [H] | 94.1 |
| ethyl | CCN1CCOC(N(C)C)C1 | CCN1CCO[C](N(C)C)C1 + [H] | 94.3 |
| acetoxy | CC(=O)ON1CCOC(N(C)C)C1 | CC(=O)ON1CCO[C](N(C)C)C1 + [H] | 94.4 |
| acetyl | CC(=O)N1CCOC(N(C)C)C1 | CC(=O)N1CCO[C](N(C)C)C1 + [H] | 93.8 |

| substituent | molecule | product | bond dissociation enthalpy (kcal/mol) |
| --- | --- | --- | --- |
| methylsulfinyl | CS(=O)CCF | CS(=O)[CH]CF + [H] | 100.1 |
| phosphonooxy | O=P(O)(O)OCCF | O=P(O)(O)O[CH]CF + [H] | 99.5 |
| ethyl | CCCCF | CC[CH]CF + [H] | 99.9 |
| ethynyl | C#CCCF | C#C[CH]CF + [H] | 90.6 |
| benzyl | FCCCc1ccccc1 | FC[CH]Cc1ccccc1 + [H] | 100.4 |
| H | CCF | [CH2]CF + [H] | 102.9 |
| 4-methylphenyl | Cc1ccc(CCF)cc1 | Cc1ccc([CH]CF)cc1 + [H] | 89.5 |
| 2-hydroxyethyl | OCCCCF | OCC[CH]CF + [H] | 98.3 |

Deprotonation enthalpy:

| substituent | molecule | product | deprotonation enthalpy (kcal/mol) |
| --- | --- | --- | --- |
| formyl | CC(=O)OCC=O | CC(=O)O[CH-]C=O | 354.0 |
| methylsulfinyl | CC(=O)OCS(C)=O | CC(=O)O[CH-]S(C)=O | 367.8 |
| methoxycarbonyl | COC(=O)COC(C)=O | COC(=O)[CH-]OC(C)=O | 366.8 |
| methylsulfonyl | CC(=O)OCS(C)(=O)=O | CC(=O)O[CH-]S(C)(=O)=O | 363.0 |
| cyano | CC(=O)OCC#N | CC(=O)O[CH-]C#N | 363.9 |
| carbamoyl | CC(=O)OCC(N)=O | CC(=O)O[CH-]C(N)=O | 368.0 |
| nitro | CC(=O)OC[N+](=O)[O-] | CC(=O)O[CH-][N+](=O)[O-] | 350.1 |
| carboxy | CC(=O)OCC(=O)O | CC(=O)O[CH-]C(=O)O | 363.1 |